**Calculated electron affinities of radicals (gas phase, 298.15 K, ±2 kJ/mol)**

| radical | anion | electron affinity (kJ/mol) |
| --- | --- | --- |
| O=CC1=C[N]c2cc(C(F)(F)F)ccc21 | O=Cc1c[n-]c2cc(C(F)(F)F)ccc12 | 351 |
| O=CC1=C[N]c2cc(CO)ccc21 | O=Cc1c[n-]c2cc(CO)ccc12 | 322 |
| [O]Cc1ccc2c(C=O)c[nH]c2c1 | O=Cc1c[nH]c2cc(C[O-])ccc12 | 224 |
| O=CC1=C[N]c2cc(Cc3ccccc3)ccc21 | O=Cc1c[n-]c2cc(Cc3ccccc3)ccc12 | 311 |